Bond strengths, computed (gas phase, 298.15 K, ±0.5 kcal/mol)

CC(C)c1nnco1:

bond: radicals formed, bond dissociation enthalpy (kcal/mol)
C-H: CC(C)c1nn[c]o1 + hydrogen atom ([H]), 120.3
C-C: isopropyl radical (C[CH]C) + [c]1nnco1, 114.0
C-H: [CH2]C(C)c1nnco1 + hydrogen atom ([H]), 102.8
C-H: C[C](C)c1nnco1 + hydrogen atom ([H]), 86.0
C-C: methyl radical ([CH3]) + C[CH]c1nnco1, 78.5

ON=CCF:

C-H: ON=[C]CF + hydrogen atom ([H]), 106.4
C-C: [CH]=NO + [CH2]F, 96.9
C-F: [CH2]C=NO + fluorine atom ([F]), 96.0
C-H: ON=C[CH]F + hydrogen atom ([H]), 85.9
O-H: [O]N=CCF + hydrogen atom ([H]), 85.1
N-O: hydroxyl radical ([OH]) + [N]=CCF, 63.1

C=C(C)COB(O)O:

B-O: C=C(C)CO[B]O + hydroxyl radical ([OH]), 149.1
B-O: C=C(C)C[O] + O[B]O, 135.6
O-H: C=C(C)COB([O])O + hydrogen atom ([H]), 119.1
C-H: [CH]=C(C)COB(O)O + hydrogen atom ([H]), 112.0
C-C: C=[C]COB(O)O + methyl radical ([CH3]), 101.1
C-C: C=[C]C + [CH2]OB(O)O, 96.2
C-H: [CH2]C(=C)COB(O)O + hydrogen atom ([H]), 89.1
C-O: [CH2]C(=C)C + [O]B(O)O, 83.0
C-H: C=C(C)[CH]OB(O)O + hydrogen atom ([H]), 82.9

C1=CC(C2CC2)C=CC1:

C-H: [C]1=CCC=CC1C1CC1 + hydrogen atom ([H]), 110.2
C-H: [C]1=CC(C2CC2)C=CC1 + hydrogen atom ([H]), 109.6
C-H: [CH]1CC1C1C=CCC=C1 + hydrogen atom ([H]), 108.8
C-H: C1=CC([C]2CC2)C=CC1 + hydrogen atom ([H]), 107.2
C-H: [CH]1C=CC(C2CC2)C=C1 + hydrogen atom ([H]), 75.9
C-C: [CH]1C=CCC=C1 + [CH]1CC1, 74.2
C-H: C1=C[C](C2CC2)C=CC1 + hydrogen atom ([H]), 73.7

C=CCN=CCC(C)C:

C-H: [CH]=CCN=CCC(C)C + hydrogen atom ([H]), 111.3
C-H: C=[C]CN=CCC(C)C + hydrogen atom ([H]), 108.7
C-H: [CH2]C(C)CC=NCC=C + hydrogen atom ([H]), 101.9
C-H: C=CCN=CC[C](C)C + hydrogen atom ([H]), 97.1
C-H: C=CCN=[C]CC(C)C + hydrogen atom ([H]), 96.7
C-C: [CH]=NCC=C + [CH2]C(C)C, 90.7
C-C: vinyl radical ([CH]=C) + [CH2]N=CCC(C)C, 89.3
C-C: C=CCN=CC[CH]C + methyl radical ([CH3]), 88.8
C-H: C=CCN=C[CH]C(C)C + hydrogen atom ([H]), 88.2
C-H: C=C[CH]N=CCC(C)C + hydrogen atom ([H]), 77.5
C-C: [CH2]C=NCC=C + isopropyl radical (C[CH]C), 77.3
C-N: allyl radical ([CH2]C=C) + CC(C)CC=[N], 60.1

c1ncc2c(n1)CCN2:

C-H: [c]1ncc2c(n1)CCN2 + hydrogen atom ([H]), 109.6
C-H: [c]1ncnc2c1NCC2 + hydrogen atom ([H]), 106.4
C-H: [CH]1Cc2ncncc2N1 + hydrogen atom ([H]), 91.1
C-H: [CH]1CNc2cncnc21 + hydrogen atom ([H]), 85.4
N-H: c1ncc2c(n1)CC[N]2 + hydrogen atom ([H]), 85.3

benzonitrile (N#Cc1ccccc1):

C-C: [C]#N + phenyl radical ([c]1ccccc1), 133.6
C-H: N#Cc1[c]cccc1 + hydrogen atom ([H]), 114.5
C-H: N#Cc1c[c]ccc1 + hydrogen atom ([H]), 113.4
C-H: N#Cc1cc[c]cc1 + hydrogen atom ([H]), 113.2

C#Cc1ccc(N)cn1:

C-C: [C]#C + Nc1cc[c]nc1, 134.6
C-H: [C]#Cc1ccc(N)cn1 + hydrogen atom ([H]), 129.7
C-H: C#Cc1[c]cc(N)cn1 + hydrogen atom ([H]), 113.5
C-H: C#Cc1c[c]c(N)cn1 + hydrogen atom ([H]), 112.9
C-H: C#Cc1ccc(N)[c]n1 + hydrogen atom ([H]), 106.3
C-N: C#Cc1cc[c]cn1 + amino radical ([NH2]), 105.2
N-H: C#Cc1ccc([NH])cn1 + hydrogen atom ([H]), 90.4